Torsional energies (calculated, gas phase, the rest relaxed at each angle, atoms numbered as in the SMILES, hydrogens last, ±0.004 eV)

O=C(O)[C@@H]1C=N1

| O1-C2-C4-C5 angle (degrees) | relative energy (eV) |
| --- | --- |
| -120 | 0.092 |
| -60 | 0.243 |
| 0 | 0.020 |
| 60 | 0.090 |
| 120 | 0.269 |
| 180 | 0.043 |

O=S1(=O)CCC=C1S

| C6-C7-S8-H14 angle (degrees) | relative energy (eV) |
| --- | --- |
| -120 | 0.046 |
| -60 | 0.135 |
| 0 | 0.131 |
| 60 | 0.135 |
| 120 | 0.046 |
| 180 | 0.031 |

N[C@@H]1CS1

| H5-N1-C2-C3 angle (degrees) | relative energy (eV) |
| --- | --- |
| -120 | 0.152 |
| -60 | 0.143 |
| 0 | 0.184 |
| 60 | 0.145 |
| 120 | 0.088 |
| 180 | 0.031 |